# Computed binding of pairs of molecules (isolated molecules, best geometry found, against the relaxed molecules far apart, from a machine-learned potential, ±0.004 eV)

pair                                                     interaction energy (eV)  closest contact
hydrogen fluoride, F with methane, C                     -0.069                   H···H 2.20 Å
trimethylamine, CN(C)C with N-methylacetamide, CNC(C)=O  -0.212                   H···O 2.55 Å
CC[SiH2]OC with benzonitrile, N#Cc1ccccc1                -0.236                   H···N 2.65 Å